## Bonds broken and formed, calculated (gas phase, 298.15 K, bond dissociation enthalpies in kcal/mol, ±0.5 kcal/mol)

O=CCCCCS + chlorine, ClCl → hydrogen chloride, Cl + O=CCCC(Cl)CS: ΔH -32.1 kcal/mol
  broken: H-C in O=CCCCCS 97.8, Cl-Cl in chlorine, ClCl 57.8
  formed: H-Cl in hydrogen chloride, Cl 103.0, C-Cl in O=CCCC(Cl)CS 84.7